A relaxed molecule, calculated positions (Å). Atoms in no particular order

| atom | x (Å) | y (Å) | z (Å) |
| --- | --- | --- | --- |
| H1 | 0.880 | 1.276 | -2.854 |
| C2 | 0.178 | 0.927 | -2.103 |
| H3 | 0.265 | 4.345 | 0.625 |
| C4 | 0.070 | -1.854 | 0.474 |
| C5 | 1.597 | -3.443 | 1.430 |
| O6 | -0.974 | 3.738 | -1.804 |
| O7 | -2.239 | 2.117 | -0.413 |
| C8 | 1.377 | -2.281 | 0.705 |
| C9 | -0.949 | -2.641 | 1.000 |
| C10 | 0.305 | 0.677 | 0.354 |
| H11 | -1.986 | -2.366 | 0.857 |
| H12 | 2.224 | -1.722 | 0.328 |
| H13 | 2.608 | -3.786 | 1.611 |
| H14 | -0.826 | 1.058 | -2.508 |
| C15 | -0.627 | -3.789 | 1.716 |
| H16 | -1.413 | -4.409 | 2.132 |
| C17 | -0.682 | 3.832 | 0.768 |
| N18 | 0.621 | -4.202 | 1.938 |
| C19 | 0.383 | -0.534 | -1.701 |
| H20 | -0.664 | 3.198 | 1.649 |
| S21 | -1.040 | 2.866 | -0.668 |
| C22 | -0.232 | -0.603 | -0.300 |
| H23 | 1.324 | 0.513 | 0.705 |
| H24 | -0.298 | 0.976 | 1.211 |
| H25 | -0.080 | -1.230 | -2.397 |
| H26 | 1.447 | -0.771 | -1.646 |
| H27 | -1.315 | -0.500 | -0.397 |
| H28 | 1.217 | 2.336 | -0.769 |
| C29 | 0.319 | 1.719 | -0.779 |
| H30 | -1.493 | 4.554 | 0.840 |

Bonds of each atom but hydrogen, with their lengths:
C2: H1 1.086, H14 1.091, C19 1.529, C29 1.549
C4: C8 1.394, C9 1.391, C22 1.502
C5: C8 1.387, H13 1.083, N18 1.337
O6: S21 1.434
O7: S21 1.437
C8: C4 1.394, C5 1.387, H12 1.083
C9: C4 1.391, H11 1.082, C15 1.391
C10: C22 1.534, H23 1.090, H24 1.090, C29 1.539
C15: C9 1.391, H16 1.084, N18 1.333
C17: H3 1.086, H20 1.086, S21 1.767, H30 1.088
N18: C5 1.337, C15 1.333
C19: C2 1.529, C22 1.532, H25 1.088, H26 1.091
S21: O6 1.434, O7 1.437, C17 1.767, C29 1.782
C22: C4 1.502, C10 1.534, C19 1.532, H27 1.092
C29: C2 1.549, C10 1.539, S21 1.782, H28 1.090

Double bonds: O6=S21, O7=S21
Aromatic bonds: C4:C8, C4:C9, C5:C8, C5:N18, C9:C15, C15:N18

C22 [C@@H]: H27, C4, C10 clockwise seen from C19

SMILES: CS(=O)(=O)[C@@H]1CC[C@@H](c2ccncc2)C1

Atoms in the order of the SMILES: C17, S21, O6, O7, C29, C2, C19, C22, C4, C9, C15, N18, C5, C8, C10